# Effects of one substituent (calculated, isolated molecules, 298.15 K, machine-learned potential, ±0.5 kcal/mol)

## Bond dissociation enthalpy

substituent: molecule | product | bond dissociation enthalpy (kcal/mol)
- isopropyl: CC(C)COC(=O)C(N)C(C)C | CC(C)[CH]C(=O)OCC(C)C + [NH2] | 80.9
- formyl: CC(C)COC(=O)C(N)C=O | CC(C)COC(=O)[CH]C=O + [NH2] | 78.0
- bromo: CC(C)COC(=O)C(N)Br | CC(C)COC(=O)[CH]Br + [NH2] | 86.3
- acetoxy: CC(=O)OC(N)C(=O)OCC(C)C | CC(=O)O[CH]C(=O)OCC(C)C + [NH2] | 84.6
- methoxycarbonyl: COC(=O)C(N)C(=O)OCC(C)C | COC(=O)[CH]C(=O)OCC(C)C + [NH2] | 82.3
- acetyl: CC(=O)C(N)C(=O)OCC(C)C | CC(=O)[CH]C(=O)OCC(C)C + [NH2] | 79.1
- nitro: CC(C)COC(=O)C(N)[N+](=O)[O-] | CC(C)COC(=O)[CH][N+](=O)[O-] + [NH2] | 90.6
- dimethylamino: CC(C)COC(=O)C(N)N(C)C | CC(C)COC(=O)[CH]N(C)C + [NH2] | 70.6

- carboxy: O=C(O)CC(=O)C(=O)COc1ccccc1 | O=[C]CC(=O)O + O=[C]COc1ccccc1 | 75.5
- acetyl: CC(=O)CC(=O)C(=O)COc1ccccc1 | CC(=O)C[C]=O + O=[C]COc1ccccc1 | 75.4
- trifluoromethoxy: O=C(COc1ccccc1)C(=O)COC(F)(F)F | O=[C]COc1ccccc1 + O=[C]COC(F)(F)F | 72.4
- H: CC(=O)C(=O)COc1ccccc1 | C[C]=O + O=[C]COc1ccccc1 | 72.7
- tert-butyl: CC(C)(C)CC(=O)C(=O)COc1ccccc1 | CC(C)(C)C[C]=O + O=[C]COc1ccccc1 | 72.4
- 2-thienyl: O=C(COc1ccccc1)C(=O)Cc1cccs1 | O=[C]COc1ccccc1 + O=[C]Cc1cccs1 | 75.1

## Deprotonation enthalpy

substituent: molecule | product | deprotonation enthalpy (kcal/mol)
- acetyl: C=CCC(O)CC(C)=O | C=CCC(O)[CH-]C(C)=O | 355.4
- cyano: C=CCC(O)CC#N | C=CCC(O)[CH-]C#N | 362.9
- methoxycarbonyl: C=CCC(O)CC(=O)OC | C=CCC(O)[CH-]C(=O)OC | 363.1
- carbamoyl: C=CCC(O)CC(N)=O | C=CCC(O)[CH-]C(N)=O | 366.1
- methylsulfonyl: C=CCC(O)CS(C)(=O)=O | C=CCC(O)[CH-]S(C)(=O)=O | 359.1
- formyl: C=CCC(O)CC=O | C=CCC(O)[CH-]C=O | 352.7
- carboxy: C=CCC(O)CC(=O)O | C=CCC(O)[CH-]C(=O)O | 358.8
- nitro: C=CCC(O)C[N+](=O)[O-] | C=CCC(O)[CH-][N+](=O)[O-] | 345.3